Reaction enthalpies from bond strengths (computed, isolated molecules, 298.15 K, bond dissociation enthalpies in kJ/mol, from a machine-learned potential, ±2 kJ/mol)

CC(=O)CCCCCC#N + chloromethane (CCl) → CCCC#N + CC(=O)CCCCl: ΔH -11.9 kJ/mol
  broken: C-C in CC(=O)CCCCCC#N 380.4, C-Cl in chloromethane (CCl) 349.7
  formed: C-C in CCCC#N 381.9, C-Cl in CC(=O)CCCCl 360.1